Geometry (calculated, isolated molecules, Å, at the energy minimum)

**O=C([C@]12CCCC[C@H]1CCCN2)[C@@]12CNCS[C@H]1[C@H]1CCC[C@@H]1S2, C19H30N2OS2**

Rotational constants (GHz): 0.321, 0.200, 0.155

54
C19H30N2OS2
H -0.5252 -2.4013 -0.0313
H -0.2561 3.9676 -0.6160
H 0.4501 3.6388 2.3287
S -0.9348 -0.9595 -1.8490
C -0.5034 3.9993 0.4503
C -0.3759 0.8159 2.5362
C 0.0635 -4.8246 -0.7948
H -1.1401 -4.0703 -2.4830
C 1.0015 -2.7472 -1.4733
H -0.2686 -5.2496 0.1501
H -0.7229 5.0387 0.7032
C 0.6768 3.4950 1.2676
O 0.7840 -1.0789 1.0355
C -1.4235 1.6471 0.3799
C -1.5870 -0.0688 2.7995
H -2.5158 -0.2034 0.2331
H -1.2887 1.6113 -0.7043
H 1.4307 -3.6227 0.4509
C -2.6377 0.7701 0.7112
C -2.8416 0.5509 2.2037
H 1.5900 1.9902 0.2135
H -2.0206 -4.0757 -0.9505
C 0.4606 -0.1248 0.3618
N 0.9997 2.0993 1.0287
H -2.5784 3.4378 0.1658
N 2.4063 1.4199 -1.5133
H 0.5315 0.3729 2.9391
H -1.4229 -1.0554 2.3594
H -3.5227 1.2285 0.2617
H 0.3929 1.8294 -1.7689
H 2.6360 2.2936 -1.9711
H -1.7006 -0.2171 3.8747
H -1.9655 3.2019 1.7901
H -3.7060 -0.0958 2.3634
H 1.0082 -3.1258 -2.5007
C 1.0704 0.9966 -1.9443
C -0.4618 -2.5444 -1.1097
H 2.2457 -4.4553 -0.8800
C -0.1150 1.1400 1.0562
C 1.3344 -3.9379 -0.5871
C -1.0486 -3.9084 -1.4088
C -1.7039 3.1108 0.7326
S 3.2737 -1.0492 -0.7919
H 4.4214 0.9148 -1.4537
H 1.5783 4.0726 1.0611
H -3.0602 1.4961 2.7077
H 1.0297 0.7459 -3.0129
H 0.2782 -5.6556 -1.4643
H 3.5489 0.1763 -2.8173
C 1.6635 -1.3658 -1.5436
C 0.6462 -0.2571 -1.1768
C 3.4800 0.4644 -1.7604
H -0.5211 1.7701 3.0496
H 1.8465 -1.2011 -2.6079

**FC(F)C[C@H](F)Cl, C3H4ClF3**

Rotational constants (GHz): 4.397, 1.019, 0.962

11
C3H4ClF3
C 1.2097 -0.2701 0.0782
C -1.2241 -0.1101 -0.4142
F 1.0742 -1.5947 0.3964
H -0.2986 0.3443 1.4502
H 1.4932 -0.2054 -0.9676
C -0.0778 0.4493 0.3894
Cl 2.5433 0.4058 1.0240
H -1.4131 -1.1678 -0.2454
F -2.3538 0.5790 -0.1206
H 0.0249 1.5065 0.1517
F -0.9780 0.0633 -1.7419